Bonds broken and formed (computed, isolated molecules, 298.15 K, bond dissociation enthalpies in kJ/mol, ±3 kJ/mol):

CS(=O)(=O)OCc1ccc([N+](=O)[O-])cc1 + chloromethane (CCl) -> nitromethane (C[N+](=O)[O-]) + CS(=O)(=O)OCc1ccc(Cl)cc1
Broken: N-C in CS(=O)(=O)OCc1ccc([N+](=O)[O-])cc1 300, C-Cl in chloromethane (CCl) 350
Formed: N-C in nitromethane (C[N+](=O)[O-]) 253, C-Cl in CS(=O)(=O)OCc1ccc(Cl)cc1 405
ΔH = 650 - 658 = -8 kJ/mol